## Vibrations of N#CC[C@@](N)(O)CO, C4H8N2O2, calculated (gas phase, harmonic)

Harmonic vibrations (cm^-1): 72, 126, 154, 226, 318, 349, 362, 367, 386, 435, 456, 498, 548, 635, 803, 858, 919, 935, 984, 1040, 1096, 1110, 1164, 1193, 1271, 1304, 1330, 1374, 1423, 1456, 1470, 1519, 1670, 2292, 3024, 3088, 3123, 3146, 3501, 3588, 3782, 3800
Zero-point energy: 342 kJ/mol
Entropy at 298.15 K (vibrations below 60 cm^-1 counted as 60): 377.7 J/(mol K)
Rotational constants (GHz): 3.608, 1.376, 1.264